Molecules relaxed and distorted, calculated positions (Å). Atoms in the order of the SMILES, hydrogens last

# Cc1ccc(CC(O)(O)N(C)C)cc1

Relaxed:
atom x y z
C1 -3.77 3.17 -0.37
C2 -2.70 2.16 -0.07
C3 -2.88 0.81 -0.38
C4 -1.89 -0.12 -0.13
C5 -0.68 0.26 0.45
C6 0.42 -0.74 0.69
C7 1.24 -1.04 -0.57
O8 0.40 -1.78 -1.41
O9 1.66 0.13 -1.20
N10 2.45 -1.81 -0.35
C11 3.53 -1.07 0.29
C12 2.21 -3.06 0.35
C13 -0.50 1.61 0.77
C14 -1.50 2.54 0.52
H15 -3.63 3.60 -1.36
H16 -4.76 2.72 -0.34
H17 -3.75 3.99 0.35
H18 -3.81 0.49 -0.83
H19 -2.04 -1.16 -0.40
H20 0.01 -1.67 1.06
H21 1.11 -0.35 1.45
H22 0.93 -1.98 -2.19
H23 0.89 0.70 -1.28
H24 4.41 -1.71 0.30
H25 3.76 -0.18 -0.27
H26 3.31 -0.80 1.33
H27 3.10 -3.69 0.25
H28 1.37 -3.58 -0.10
H29 2.02 -2.93 1.42
H30 0.43 1.93 1.23
H31 -1.34 3.58 0.78

0.56 eV higher:
atom x y z
C1 -3.78 3.17 -0.38
C2 -2.68 2.13 -0.03
C3 -2.90 0.81 -0.40
C4 -1.91 -0.10 -0.17
C5 -0.68 0.24 0.46
C6 0.44 -0.72 0.68
C7 1.26 -1.00 -0.55
O8 0.41 -1.79 -1.40
O9 1.66 0.13 -1.24
N10 2.47 -1.82 -0.34
C11 3.54 -1.08 0.28
C12 2.17 -3.09 0.34
C13 -0.47 1.60 0.76
C14 -1.52 2.51 0.51
H15 -3.60 3.58 -1.38
H16 -4.77 2.73 -0.35
H17 -3.75 3.98 0.34
H18 -3.81 0.50 -0.84
H19 -2.02 -1.15 -0.40
H20 0.00 -1.66 1.08
H21 1.12 -0.36 1.50
H22 0.95 -1.96 -2.20
H23 0.89 0.69 -1.24
H24 4.41 -1.70 0.31
H25 3.74 -0.16 -0.29
H26 3.28 -0.77 1.32
H27 3.06 -3.68 0.26
H28 1.38 -3.56 -0.12
H29 2.05 -2.94 1.42
H30 0.41 1.92 1.21
H31 -1.37 3.57 0.77

# O=C(O)CCOCB(O)O

Relaxed:
atom x y z
O1 0.64 0.29 2.75
C2 -0.23 0.99 2.31
O3 -1.44 1.09 2.89
C4 -0.12 1.86 1.08
C5 0.71 1.18 0.02
O6 -0.02 0.07 -0.45
C7 0.72 -0.73 -1.37
B8 -0.20 -1.93 -1.83
O9 0.30 -2.84 -2.71
O10 -1.46 -2.05 -1.35
H11 -1.41 0.53 3.68
H12 0.36 2.79 1.39
H13 -1.11 2.10 0.71
H14 1.66 0.85 0.44
H15 0.91 1.87 -0.81
H16 1.64 -1.10 -0.89
H17 1.04 -0.13 -2.23
H18 -0.34 -3.52 -2.92
H19 -1.65 -1.33 -0.74

5.00 eV higher:
atom x y z
O1 0.65 0.37 2.76
C2 -0.21 1.00 2.23
O3 -1.45 1.11 2.83
C4 -0.02 1.73 1.13
C5 0.71 1.28 -0.05
O6 0.03 0.04 -0.49
C7 0.73 -0.82 -1.35
B8 -0.21 -2.00 -1.88
O9 0.20 -2.87 -2.60
O10 -1.39 -2.04 -1.31
H11 -1.34 0.58 3.70
H12 0.29 2.75 1.34
H13 -1.05 2.15 0.67
H14 1.53 0.92 0.55
H15 0.90 1.89 -0.67
H16 1.64 -1.11 -0.85
H17 0.99 -0.30 -2.24
H18 -0.20 -3.48 -2.89
H19 -1.65 -1.26 -0.95

# C[S@@](=O)[C@@H]1C[C@H]1CO

1.01 eV higher:
atom x y z
C1 2.08 0.56 -1.92
S2 1.52 -0.77 -1.00
O3 2.40 -1.04 0.20
C4 -0.07 -0.08 -0.37
C5 0.01 0.83 0.80
C6 -0.47 -0.53 0.93
C7 -1.89 -0.82 1.27
O8 -2.66 0.03 0.48
H9 1.35 0.85 -2.67
H10 2.11 1.53 -1.24
H11 3.00 0.41 -2.34
H12 -0.78 0.00 -1.15
H13 1.08 1.09 1.22
H14 -0.66 1.64 0.70
H15 0.18 -1.22 1.46
H16 -2.05 -1.84 0.96
H17 -2.06 -0.68 2.26
H18 -3.56 -0.04 0.62

Relaxed:
atom x y z
C1 2.07 0.66 -1.93
S2 1.56 -0.80 -1.01
O3 2.46 -0.89 0.16
C4 0.02 -0.11 -0.40
C5 0.08 0.84 0.76
C6 -0.42 -0.56 0.96
C7 -1.87 -0.84 1.21
O8 -2.65 0.07 0.46
H9 1.34 0.85 -2.72
H10 2.14 1.49 -1.24
H11 3.04 0.44 -2.36
H12 -0.73 0.04 -1.16
H13 1.06 1.06 1.16
H14 -0.64 1.64 0.76
H15 0.27 -1.22 1.47
H16 -2.10 -1.87 0.92
H17 -2.07 -0.73 2.28
H18 -3.57 -0.08 0.66

# C=C(/C=C/[Si](C)(C)C)CN

0.54 eV higher:
atom x y z
C1 1.16 2.09 2.67
C2 1.33 1.26 1.57
C3 0.15 0.73 0.83
C4 0.23 -0.04 -0.25
Si5 -1.32 -0.66 -1.16
C6 -1.24 -0.08 -2.93
C7 -2.85 0.03 -0.34
C8 -1.37 -2.52 -1.11
C9 2.71 0.94 1.13
N10 2.98 -0.44 1.29
H11 0.14 2.31 2.98
H12 1.97 2.48 3.18
H13 -0.83 1.08 1.24
H14 1.15 -0.36 -0.56
H15 -2.07 -0.49 -3.51
H16 -0.34 -0.41 -3.41
H17 -1.19 0.99 -3.00
H18 -2.94 -0.26 0.73
H19 -2.87 1.12 -0.35
H20 -3.76 -0.31 -0.89
H21 -0.45 -2.98 -1.55
H22 -2.20 -2.92 -1.62
H23 -1.41 -2.88 -0.05
H24 3.41 1.59 1.60
H25 2.84 1.13 0.06
H26 2.90 -0.73 2.34
H27 3.95 -0.71 1.04

Relaxed:
atom x y z
C1 1.12 2.06 2.65
C2 1.31 1.27 1.58
C3 0.15 0.76 0.84
C4 0.19 -0.05 -0.24
Si5 -1.31 -0.65 -1.15
C6 -1.22 -0.09 -2.93
C7 -2.85 0.04 -0.34
C8 -1.35 -2.52 -1.09
C9 2.70 0.93 1.12
N10 2.99 -0.49 1.33
H11 0.13 2.32 2.99
H12 1.96 2.47 3.20
H13 -0.81 1.09 1.22
H14 1.18 -0.39 -0.56
H15 -2.07 -0.47 -3.50
H16 -0.31 -0.46 -3.41
H17 -1.22 1.00 -3.00
H18 -2.94 -0.28 0.70
H19 -2.85 1.14 -0.36
H20 -3.74 -0.30 -0.87
H21 -0.46 -2.94 -1.56
H22 -2.22 -2.91 -1.62
H23 -1.39 -2.88 -0.06
H24 3.40 1.60 1.64
H25 2.79 1.14 0.05
H26 2.89 -0.71 2.31
H27 3.94 -0.69 1.07

# FCO/C=C/Br

Relaxed:
atom x y z
F1 -0.12 -0.64 1.87
C2 -0.79 0.35 1.19
O3 0.08 1.12 0.45
C4 0.59 0.56 -0.68
C5 0.55 -0.73 -1.00
Br6 1.27 -1.32 -2.63
H7 -1.53 -0.14 0.55
H8 -1.25 1.01 1.93
H9 1.06 1.30 -1.31
H10 0.15 -1.51 -0.38

0.18 eV higher:
atom x y z
F1 -0.13 -0.66 1.85
C2 -0.80 0.32 1.22
O3 0.06 1.13 0.43
C4 0.58 0.54 -0.67
C5 0.56 -0.72 -1.01
Br6 1.26 -1.31 -2.63
H7 -1.56 -0.13 0.55
H8 -1.30 1.02 1.93
H9 1.10 1.31 -1.30
H10 0.13 -1.54 -0.35

# COCCBP(C)C

Relaxed:
atom x y z
C1 1.74 2.29 0.93
O2 1.19 1.03 0.59
C3 1.28 0.12 1.66
C4 0.64 -1.18 1.21
B5 -0.82 -0.84 0.70
P6 -1.49 -1.38 -0.94
C7 -0.15 -1.19 -2.19
C8 -2.74 -0.14 -1.46
H9 1.66 2.93 0.05
H10 1.19 2.74 1.76
H11 2.79 2.19 1.21
H12 2.34 -0.02 1.94
H13 0.76 0.52 2.54
H14 1.27 -1.65 0.45
H15 0.58 -1.86 2.06
H16 -1.59 -0.35 1.47
H17 0.18 -0.16 -2.27
H18 -0.50 -1.54 -3.16
H19 0.70 -1.81 -1.89
H20 -3.47 -0.03 -0.65
H21 -2.29 0.83 -1.66
H22 -3.26 -0.49 -2.35

9.77 eV higher:
atom x y z
C1 1.77 2.51 1.02
O2 1.31 1.12 0.62
C3 1.50 0.16 1.56
C4 0.71 -1.30 1.26
B5 -0.87 -0.94 0.63
P6 -1.47 -1.29 -0.72
C7 -0.12 -1.05 -2.14
C8 -2.77 0.01 -1.49
H9 1.46 2.82 0.11
H10 1.23 2.66 1.62
H11 2.74 2.18 1.07
H12 2.33 0.06 1.85
H13 0.84 0.40 2.55
H14 1.35 -1.61 0.31
H15 0.69 -1.86 2.11
H16 -1.61 -0.21 1.29
H17 0.19 -0.19 -2.26
H18 -0.45 -1.45 -3.32
H19 0.60 -1.75 -1.93
H20 -3.46 -0.05 -0.54
H21 -2.33 0.96 -1.66
H22 -3.05 -0.55 -2.48